Enthalpies of isomers (computed, isolated molecules, 298.15 K, machine-learned potential, ±2 kJ/mol)

**C11H6N2**

isomer: relative enthalpy (kJ/mol)
- C#Cc1cc2cccc(C#N)c2[nH]1: 0.0
- N#CC=C=Cc1ccc(C#N)cc1: 43.9

**C9H14N2O3**

- NC(=O)[C@@H]1C[C@H]2C[C@@H](C(=O)O)N[C@H]2C1: 0.0
- O=C[C@@H]1[C@@H]2CCN[C@@H]2CC[C@H]1[N+](=O)[O-]: 391.0